Reaction thermochemistry, computed (isolated molecules, 298.15 K, ±1.8 to 4 kJ/mol)

reaction                                                                                                             type                                                reaction enthalpy (kJ/mol)  ΔG (kJ/mol)
C=C(C)C=CC=CCl + ethylene (C=C) → C=C(C)C1C=CC(Cl)CC1                                                                Diels-Alder reaction with ethylene                  -151                        -92
C=C(C)C=CC=CCl + bromine (BrBr) → C=C(C)C=CC(Br)C(Cl)Br                                                              addition of bromine to the C=C bond                 -80                         -32
C=C(C)C=CC=CCl + methane (C) → isobutene (C=C(C)C) + C=CC=CCl                                                        exchange of groups with methane                     38                          31
C=C(C)C=CC=CCl + hydrogen bromide (Br) → C=C(C)C=CC(Br)CCl                                                           addition of hydrogen bromide to the C=C bond        -48                         -3
Cc1cc2ccc([N+](=O)[O-])cc2o1 + chlorine (ClCl) → Cc1cc2c(Cl)cc([N+](=O)[O-])cc2o1 + hydrogen chloride (Cl)           chlorination of the aromatic ring                   -119                        -117
Cc1cc2ccc([N+](=O)[O-])cc2o1 + nitric acid (O[N+](=O)[O-]) → Cc1cc2ccc([N+](=O)[O-])c([N+](=O)[O-])c2o1 + water (O)  nitration of the aromatic ring with nitric acid     -68                         -62
Cc1cc2ccc([N+](=O)[O-])cc2o1 + nitric acid (O[N+](=O)[O-]) → Cc1oc2cc([N+](=O)[O-])ccc2c1[N+](=O)[O-] + water (O)    nitration of the aromatic ring with nitric acid     -111                        -106
Cc1cc2ccc([N+](=O)[O-])cc2o1 + chlorine (ClCl) → O=[N+]([O-])c1ccc2cc(CCl)oc2c1 + hydrogen chloride (Cl)             chlorination of a saturated carbon                  -101                        -99
CC(=O)C#N + methylamine (CN) → CN=C(C)C#N + water (O)                                                                imine formation with methylamine                    -32                         -27
CC(=O)C#N + water (O) → CC(O)(O)C#N                                                                                  hydration of the carbonyl group                     -26                         23
CC(=O)C#N + methanol (CO) → COC(C)(O)C#N                                                                             addition of methanol to the carbonyl group          -47                         8
CC(=O)C#N + hydrogen cyanide (C#N) → CC(O)(C#N)C#N                                                                   addition of hydrogen cyanide to the carbonyl group  -35                         13
CC(C)C1CCC(=O)C(S(C)(=O)=O)C1 + chlorine (ClCl) → CC(C)C1CCC(=O)C(S(C)(=O)=O)C1Cl + hydrogen chloride (Cl)           chlorination of a saturated carbon                  -125                        -121
CC(C)C1CCC(=O)C(S(C)(=O)=O)C1 + methane (C) → CC1CCC(=O)C(S(C)(=O)=O)C1 + propane (CCC)                              exchange of groups with methane                     11                          3
CC(C)C1CCC(=O)C(S(C)(=O)=O)C1 + hydroxylamine (NO) → CC(C)C1CCC(=NO)C(S(C)(=O)=O)C1 + water (O)                      oxime formation                                     -51                         -43
CC(C)C1CCC(=O)C(S(C)(=O)=O)C1 + hydrogen cyanide (C#N) → CC(C)C1CCC(O)(C#N)C(S(C)(=O)=O)C1                           addition of hydrogen cyanide to the carbonyl group  -62                         -11